Reaction energies, computed (gas phase, 298.15 K, ±0.4 kcal/mol)

reaction                               ΔH (kcal/mol)
OCCC=S = O=CCC=S + [H][H]              18.3
OCCC=S + ClCl = OC(Cl)CC=S + Cl        -33.4
OCCC=S + ClCl = OCC(Cl)C=S + Cl        -29.6
OCCC=S = C=CC=S + O                    4.1
S=CBr + Cl = S=CCl + Br                1.2
S=CC1CCC1 + [H][H] = CCCCC=S           -33.6
S=CC1CCC1 + ClCl = S=CC1CC(Cl)C1 + Cl  -30.9
S=CC1CCC1 + [H][H] = CCC(C)C=S         -35.3
S=CC1CCC1 + ClCl = S=CC1(Cl)CCC1 + Cl  -31.6